Enthalpies of isomers (calculated, isolated molecules, 298.15 K):

C13H20N4O3 (±1.3 kJ/mol):

isomer: ΔH relative to the lowest isomer listed (kJ/mol)
NCO[C@](NN)(C(=O)N[C@@H]1CCCO1)c1ccccc1: 0.0
NCO[C@](NN)(C(=O)N[C@H]1CCCO1)c1ccccc1: 3.6

C16H22N2O2S (±1.3 kJ/mol):

O=C(O[C@H]1CCC[C@@H]2CCCC[C@H]2[C@H]1S)c1ccnnc1: 0.0
O=C(O[C@H]1CCC[C@H]2CCCC[C@@H]2[C@H]1S)c1ccnnc1: 9.8
O=C(O[C@H]1CCC[C@H]2CCCC[C@@H]2[C@@H]1S)c1ccnnc1: 10.1
O=C(O[C@H]1CCC[C@H]2CCCC[C@H]2[C@H]1S)c1ccnnc1: 13.5

C9H19NO2 (±2 kJ/mol):

CCOCCOC1CCNCC1: 0.0
C[C@@]1(O)CCC[C@@H](NO)CCC1: 50.1

C6H8O3 (±1.7 kJ/mol):

O=C[C@H]1CO[C@@H](C=O)C1: 0.0
C#C[C@H]1CO[C@@H](OO)C1: 334.7

C12H10FNO (±1 kJ/mol):

CC#C/C=N\C(=O)Cc1ccc(F)cc1: 0.0
CC#C/C=N/C(=O)Cc1ccc(F)cc1: 5.6

C13H16S2 (±1 kJ/mol):

C=C[C@H](SC)S/C=C/c1ccc(C)cc1: 0.0
C=C[C@H](SC)S/C=C\c1ccc(C)cc1: 1.7

C5H10O3S (±0.8 kJ/mol):

C[S@](=O)[C@H]1O[C@H]1CCO: 0.0
C[S@](=O)[C@@H]1O[C@@H]1CCO: 1.8
C[S@](=O)[C@H]1O[C@@H]1CCO: 3.1
C[S@](=O)[C@@H]1O[C@H]1CCO: 6.0

C6H8ClFO2 (±1.9 kJ/mol):

O=C(/C=C(\O)CCl)CCF: 0.0
C=C[C@H](Cl)OC(=O)CCF: 27.9